Computed heats of reaction (gas phase, 298.15 K, ±0.7 kcal/mol)

reaction: type | heat of reaction (kcal/mol) | ΔG (kcal/mol)
COC(C)(OC)C(C)(C)C + ClCl (chlorine) ⇌ COC(CCl)(OC)C(C)(C)C + Cl (hydrogen chloride): chlorination of a saturated carbon | -24.7 | -23.8
COC(C)(OC)C(C)(C)C + ClCl (chlorine) ⇌ COC(C)(OCCl)C(C)(C)C + Cl (hydrogen chloride): chlorination of a saturated carbon | -32.1 | -31.8
C=CCOC(S)C=C + Br (hydrogen bromide) ⇌ C=CCOC(S)C(C)Br: addition of hydrogen bromide to the C=C bond | -18.5 | -7.8
C=CCOC(S)C=C + Br (hydrogen bromide) ⇌ C=CC(S)OCCCBr: addition of hydrogen bromide to the C=C bond | -17.3 | -6.7
CN(C)C1CCC(C(F)(F)F)CC1 + ClCl (chlorine) ⇌ CN(CCl)C1CCC(C(F)(F)F)CC1 + Cl (hydrogen chloride): chlorination of a saturated carbon | -35.1 | -34.3
CN(C)C1CCC(C(F)(F)F)CC1 + C (methane) ⇌ CC1CCC(N(C)C)CC1 + FC(F)F (fluoroform): exchange of groups with methane | 9.9 | 8.0